Electron affinities of radicals (computed, isolated molecules, 298.15 K, from a machine-learned potential, ±2 kJ/mol)

radical,anion,electron affinity (kJ/mol)
COP([O])(=O)OCC(C)(C)C,COP(=O)([O-])OCC(C)(C)C,413
O=C1[CH]C(F)CN1S,O=C1[CH-]C(F)CN1S,241
O=C1CC(F)CN1[S],O=C1CC(F)CN1[S-],217
CCC([S])NC(=O)c1ccccc1,CCC([S-])NC(=O)c1ccccc1,259
CCC(S)[N]C(=O)c1ccccc1,CCC(S)[N-]C(=O)c1ccccc1,313
C=CC1CCC([N]C)Cc2c1ccc(OC(F)(F)F)c2C,C=CC1CCC([N-]C)Cc2c1ccc(OC(F)(F)F)c2C,120
CO[CH]C(=O)SC,CO[CH-]C(=O)SC,164
COP([O])(=O)OCc1ccc(C)cc1,COP(=O)([O-])OCc1ccc(C)cc1,423